## Isomers of C14H14F2N4O3, calculated (isolated molecules, 298.15 K, ±0.3 kcal/mol)

{"isomer": "O=Cc1cccc2cnc(CN[C@H]3CN[C@@H](OC(F)F)O3)nc12", "enthalpy_above_the_lowest_of_these_kcal_per_mol": 0.0}
{"isomer": "O=Cc1cccc2cnc(CN[C@H]3CN[C@H](OC(F)F)O3)nc12", "enthalpy_above_the_lowest_of_these_kcal_per_mol": 1.2}